**Conformers of C#CCOC(=O)NCC(F)(F)F, calculated (isolated molecules, atoms numbered as in the SMILES, hydrogens last, from a machine-learned potential, ±0.1 kcal/mol)**

conformer	shape	ΔE (kcal/mol)
1	C2-C3-O4-C5 -82°; C3-O4-C5-O6 -6°; O4-C5-N7-C8 172°; C5-N7-C8-C9 -102°; N7-C8-C9-F10 -59°	0.00
2	C2-C3-O4-C5 178°; C3-O4-C5-O6 0°; O4-C5-N7-C8 -174°; C5-N7-C8-C9 101°; N7-C8-C9-F10 179°	0.03
3	C2-C3-O4-C5 -82°; C3-O4-C5-O6 -6°; O4-C5-N7-C8 -176°; C5-N7-C8-C9 104°; N7-C8-C9-F10 59°	0.13

18
C#CCOC(=O)NCC(F)(F)F conformer 1, 0.00 kcal/mol
C 3.76 0.57 1.72
C 3.19 0.03 0.81
C 2.52 -0.62 -0.31
O 1.34 0.10 -0.71
C 0.25 -0.16 0.04
O 0.19 -1.00 0.91
N -0.76 0.66 -0.32
C -2.08 0.48 0.21
C -3.00 -0.20 -0.78
F -3.10 0.52 -1.91
F -4.23 -0.33 -0.28
F -2.57 -1.41 -1.13
H 4.25 1.04 2.54
H 2.25 -1.64 -0.06
H 3.15 -0.61 -1.19
H -0.61 1.27 -1.10
H -2.01 -0.15 1.09
H -2.54 1.43 0.48

18
C#CCOC(=O)NCC(F)(F)F conformer 2, 0.03 kcal/mol
C 4.39 -1.42 0.54
C 3.38 -1.13 -0.05
C 2.18 -0.79 -0.80
O 1.26 -0.15 0.10
C 0.12 0.25 -0.49
O -0.13 0.10 -1.67
N -0.68 0.85 0.42
C -2.01 1.25 0.07
C -3.05 0.27 0.57
F -4.28 0.67 0.25
F -2.99 0.16 1.91
F -2.87 -0.95 0.07
H 5.28 -1.67 1.07
H 2.41 -0.11 -1.62
H 1.72 -1.68 -1.22
H -0.39 0.84 1.38
H -2.26 2.22 0.49
H -2.09 1.29 -1.01

18
C#CCOC(=O)NCC(F)(F)F conformer 3, 0.13 kcal/mol
C 1.84 2.01 -2.59
C 1.97 1.85 -1.41
C 2.15 1.64 0.03
O 1.61 0.38 0.44
C 0.27 0.39 0.66
O -0.43 1.37 0.62
N -0.14 -0.87 0.96
C -1.53 -1.16 1.15
C -2.13 -1.87 -0.04
F -1.49 -3.02 -0.29
F -2.06 -1.13 -1.15
F -3.41 -2.16 0.19
H 1.70 2.16 -3.64
H 3.20 1.60 0.28
H 1.67 2.44 0.58
H 0.52 -1.62 0.88
H -1.68 -1.80 2.02
H -2.06 -0.22 1.29